Calculated tautomers (isolated molecules, 298.15 K, machine-learned potential, ±1.7 kJ/mol):

{"tautomer_a": "N#CCOC(O)C(N)=O", "tautomer_b": "N#CCOC(=O)C(N)O", "delta_h_a_to_b_kj_per_mol": 22.2, "delta_g_a_to_b_kj_per_mol": 21.3, "b_at_equilibrium": "<1"}
{"tautomer_a": "N#CCOC(O)C(=N)O", "tautomer_b": "N#CCOC(=O)C(N)O", "delta_h_a_to_b_kj_per_mol": -34.8, "delta_g_a_to_b_kj_per_mol": -36.9, "b_at_equilibrium": ">99"}
{"tautomer_a": "N#CCOC(O)=C(N)O", "tautomer_b": "N#CCOC(=O)C(N)O", "delta_h_a_to_b_kj_per_mol": -97.7, "delta_g_a_to_b_kj_per_mol": -97.8, "b_at_equilibrium": ">99"}